Enthalpies of isomers (computed, gas phase, 298.15 K)

C7H10NO2PS (±0.5 kcal/mol)

| isomer | enthalpy above the lowest of these (kcal/mol) |
| --- | --- |
| CS(=O)(=O)C[P@@H]c1ccncc1 | 33.7 |
| COC(=O)C[P@@](C)c1cnsc1 | 16.7 |
| COC(=O)C[P@@](C)c1nccs1 | 14.6 |
| CP(C)N(C(=O)O)c1cccs1 | 0.0 |

C6H10BrN (±0.18 kcal/mol)

| isomer | enthalpy above the lowest of these (kcal/mol) |
| --- | --- |
| C=C[C@@H]1CNC[C@H]1Br | 0.7 |
| C=C[C@@H]1CNC[C@@H]1Br | 0.0 |

C5H9FS (±0.17 kcal/mol)

| isomer | enthalpy above the lowest of these (kcal/mol) |
| --- | --- |
| F[C@@H]1CC[C@H](S)C1 | 0.3 |
| F[C@@H]1CC[C@@H](S)C1 | 0.0 |

C10H12Cl2 (±0.5 kcal/mol)

| isomer | enthalpy above the lowest of these (kcal/mol) |
| --- | --- |
| ClCCCCc1ccc(Cl)cc1 | 4.0 |
| CCC[C@@H](Cl)c1ccc(Cl)cc1 | 2.9 |
| ClCC[C@@H](Cl)Cc1ccccc1 | 1.5 |
| C[C@@H](Cl)CCc1ccc(Cl)cc1 | 0.0 |

C10H9N3O2 (±0.2 kcal/mol)

| isomer | enthalpy above the lowest of these (kcal/mol) |
| --- | --- |
| N#Cc1ccc(/C=N\OC(=O)CN)cc1 | 2.5 |
| N#Cc1ccc(/C=N/OC(=O)CN)cc1 | 0.0 |

C17H29N3O3 (±0.3 kcal/mol)

| isomer | enthalpy above the lowest of these (kcal/mol) |
| --- | --- |
| C[C@@H]1[C@@H](CN(C)c2ccno2)[C@@H](CO)[C@H](N)[C@@H]2[C@@H](CO)CC[C@@H]12 | 3.6 |
| C[C@@H]1[C@H](CN(C)c2ccno2)[C@@H](CO)[C@@H](N)[C@@H]2[C@@H](CO)CC[C@@H]12 | 1.6 |
| C[C@@H]1[C@@H](CN(C)c2ccno2)[C@H](CO)[C@H](N)[C@H]2[C@H](CO)CC[C@@H]12 | 1.0 |
| C[C@@H]1[C@@H](CN(C)c2ccno2)[C@H](CO)[C@@H](N)[C@@H]2[C@H](CO)CC[C@@H]12 | 0.0 |

C12H15N7OS (±0.3 kcal/mol)

| isomer | enthalpy above the lowest of these (kcal/mol) |
| --- | --- |
| NNc1c(S)ccc2c1N(/C=N\c1nnno1)CCCC2 | 4.2 |
| NNc1c(S)ccc2c1N(/C=N/c1nnno1)CCCC2 | 0.0 |

C6H12N4O3 (±0.2 kcal/mol)

| isomer | enthalpy above the lowest of these (kcal/mol) |
| --- | --- |
| N[C@@]1(O)N[C@H]1C(=O)N[C@@H]1CNCO1 | 2.9 |
| N[C@@]1(O)N[C@H]1C(=O)N[C@H]1CNCO1 | 1.5 |
| N[C@@]1(O)N[C@@H]1C(=O)N[C@@H]1CNCO1 | 1.3 |
| N[C@@]1(O)N[C@@H]1C(=O)N[C@H]1CNCO1 | 0.0 |